Electron affinities of radicals (calculated, isolated molecules, 298.15 K, ±0.5 kcal/mol)

radical: anion, electron affinity (kcal/mol)
- CC(C)C1CCCC1C[NH]: CC(C)C1CCCC1C[NH-], 19.9
- CC(C)C1CCC[C]1C#N: CC(C)C1CCC[C-]1C#N, 28.9
- CC(C)C1CCCC1C[O]: CC(C)C1CCCC1C[O-], 44.7